Calculated acidities of O=C1CC([N+](=O)[O-])CN1 (isolated molecules, 298.15 K, machine-learned potential, ±2 kJ/mol)

ion formed,atom,deprotonation enthalpy (kJ/mol)
O=C1C[C-]([N+](=O)[O-])CN1,C,1435.7
O=C1CC([N+](=O)[O-])C[N-]1,N,1449.6
O=C1[CH-]C([N+](=O)[O-])CN1,C,1484.6